Bond dissociation enthalpy by substituent (calculated, gas phase, 298.15 K, ±0.02 eV):

substituent: molecule | product | bond dissociation enthalpy (eV)
- amino: CCCOC(=O)C(N)N | CCCOC(=O)[CH]N + [NH2] | 3.010
- ethynyl: C#CC(N)C(=O)OCCC | C#C[CH]C(=O)OCCC + [NH2] | 3.075
- mercapto: CCCOC(=O)C(N)S | CCCOC(=O)[CH]S + [NH2] | 3.148
- carbamoyl: CCCOC(=O)C(N)C(N)=O | CCCOC(=O)[CH]C(N)=O + [NH2] | 3.421
- methoxy: CCCOC(=O)C(N)OC | CCCOC(=O)[CH]OC + [NH2] | 3.453
- carboxy: CCCOC(=O)C(N)C(=O)O | CCCOC(=O)[CH]C(=O)O + [NH2] | 3.464
- methyl: CCCOC(=O)C(C)N | C[CH]C(=O)OCCC + [NH2] | 3.469
- aminomethyl: CCCOC(=O)C(N)CN | CCCOC(=O)[CH]CN + [NH2] | 3.540
- hydroxymethyl: CCCOC(=O)C(N)CO | CCCOC(=O)[CH]CO + [NH2] | 3.580
- trifluoromethyl: CCCOC(=O)C(N)C(F)(F)F | CCCOC(=O)[CH]C(F)(F)F + [NH2] | 3.733
- fluoro: CCCOC(=O)C(N)F | CCCOC(=O)[CH]F + [NH2] | 3.850
- nitro: CCCOC(=O)C(N)[N+](=O)[O-] | CCCOC(=O)[CH][N+](=O)[O-] + [NH2] | 3.959

- methylthio: CSCCCCCCc1ccccc1 | CSCC[CH]CCCc1ccccc1 + [H] | 4.236
- tert-butyl: CC(C)(C)CCCCCCc1ccccc1 | CC(C)(C)CC[CH]CCCc1ccccc1 + [H] | 4.248
- bromo: BrCCCCCCc1ccccc1 | BrCC[CH]CCCc1ccccc1 + [H] | 4.252
- cyano: N#CCCCCCCc1ccccc1 | N#CCC[CH]CCCc1ccccc1 + [H] | 4.253
- ethyl: CCCCCCCCc1ccccc1 | CCCC[CH]CCCc1ccccc1 + [H] | 4.253
- fluoro: FCCCCCCc1ccccc1 | FCC[CH]CCCc1ccccc1 + [H] | 4.254
- cyclopropyl: c1ccc(CCCCCCC2CC2)cc1 | [CH](CCCc1ccccc1)CCC1CC1 + [H] | 4.259
- methoxy: COCCCCCCc1ccccc1 | COCC[CH]CCCc1ccccc1 + [H] | 4.261
- isopropyl: CC(C)CCCCCCc1ccccc1 | CC(C)CC[CH]CCCc1ccccc1 + [H] | 4.276
- trifluoromethyl: FC(F)(F)CCCCCCc1ccccc1 | FC(F)(F)CC[CH]CCCc1ccccc1 + [H] | 4.283
- methyl: CCCCCCCc1ccccc1 | CCC[CH]CCCc1ccccc1 + [H] | 4.285
- vinyl: C=CCCCCCCc1ccccc1 | C=CCC[CH]CCCc1ccccc1 + [H] | 4.288